Geometry and vibrations of CC(C)(C)[SiH2]OCc1ccc(N)cc1, C11H19NOSi (computed, gas phase, Å, at the energy minimum):

33
CC(C)(C)[SiH2]OCc1ccc(N)cc1 C11H19NOSi
C 1.14 2.13 -2.67
H 1.79 1.38 -3.12
C 1.22 0.97 -0.46
C -1.05 -1.60 0.56
H -2.94 -1.89 -0.41
C -1.41 -0.80 1.64
H 0.52 2.56 -3.45
H -1.54 -2.41 -1.35
H 1.78 2.92 -2.27
H -2.34 -0.24 1.60
H -0.89 -0.06 3.59
H -1.25 3.07 -1.68
H 0.03 3.43 -0.52
C 0.30 1.53 -1.54
C -0.60 -0.69 2.76
C -0.59 2.63 -0.93
H 0.67 0.57 0.39
C -1.91 -1.64 -0.67
O -1.96 -0.39 -1.34
H 1.86 0.17 -0.85
H 0.46 -2.91 -0.21
H -1.47 0.81 -3.47
H 0.07 -0.92 -2.77
H -1.21 2.23 -0.13
C 0.98 -2.20 1.74
H 1.91 -2.74 1.78
C 0.61 -1.39 2.82
Si -0.78 0.21 -2.32
H 1.00 -0.97 4.77
C 0.15 -2.29 0.63
H 2.09 -2.00 4.07
N 1.46 -1.23 3.92
H 1.88 1.77 -0.09

Frequencies (harmonic, cm-1): 14, 33, 52, 69, 108, 126, 188, 211, 226, 246, 270, 279, 283, 292, 302, 343, 361, 388, 400, 404, 415, 491, 554, 601, 620, 637, 651, 722, 776, 783, 789, 831, 840, 846, 862, 912, 953, 958, 963, 964, 966, 974, 1002, 1029, 1034, 1039, 1097, 1115, 1143, 1196, 1227, 1233, 1249, 1254, 1280, 1307, 1348, 1357, 1397, 1399, 1404, 1426, 1473, 1487, 1490, 1491, 1509, 1510, 1513, 1519, 1560, 1634, 1657, 1674, 2196, 2233, 3007, 3008, 3010, 3025, 3077, 3077, 3079, 3084, 3093, 3100, 3113, 3167, 3169, 3182, 3186, 3570, 3673
Zero-point energy: 735 kJ/mol
Entropy at 298.15 K (vibrations below 60 cm^-1 counted as 60): 526.8 J/(mol K)
Rotational constants (GHz): 0.959, 0.388, 0.333